Vibrations (computed, gas phase, harmonic)

N[C@@H](Cl)c1ccccc1B(O)O, C7H9BClNO2

Harmonic vibrations (cm^-1): 60, 102, 114, 149, 191, 216, 282, 304, 357, 386, 408, 424, 489, 519, 559, 579, 619, 677, 711, 727, 774, 782, 828, 899, 908, 931, 984, 1012, 1027, 1063, 1081, 1108, 1138, 1182, 1200, 1206, 1224, 1291, 1301, 1331, 1394, 1415, 1431, 1483, 1517, 1614, 1648, 1658, 3120, 3183, 3194, 3205, 3216, 3502, 3546, 3594, 3853
Zero-point energy: 102.5 kcal/mol
Entropy at 298.15 K (vibrations below 60 cm^-1 counted as 60): 432.1 J/(mol K)
Rotational constants (GHz): 0.998, 0.699, 0.449

CS/C=C(/CN)[C@@H]1CC[C@@H]2CCCCCC(C=O)(C=O)[C@@H]21, C17H27NO2S

Harmonic vibrations (cm^-1): 45, 62, 84, 88, 110, 114, 131, 142, 146, 159, 174, 179, 185, 191, 205, 224, 245, 249, 263, 271, 283, 297, 313, 319, 330, 357, 372, 418, 442, 451, 495, 526, 569, 599, 614, 636, 685, 730, 741, 780, 804, 815, 844, 853, 864, 876, 887, 888, 913, 934, 950, 963, 973, 982, 987, 1003, 1010, 1019, 1037, 1051, 1061, 1075, 1090, 1097, 1113, 1131, 1137, 1146, 1170, 1176, 1189, 1191, 1214, 1239, 1255, 1278, 1290, 1293, 1305, 1306, 1312, 1314, 1330, 1352, 1354, 1360, 1363, 1376, 1389, 1395, 1399, 1404, 1409, 1413, 1418, 1422, 1431, 1473, 1489, 1490, 1492, 1492, 1496, 1503, 1507, 1523, 1527, 1657, 1673, 1740, 1757, 2983, 2986, 2993, 3001, 3012, 3015, 3016, 3027, 3037, 3040, 3042, 3043, 3049, 3064, 3067, 3069, 3072, 3075, 3089, 3093, 3094, 3135, 3142, 3146, 3147, 3503, 3593
Zero-point energy: 263.6 kcal/mol
Entropy at 298.15 K (vibrations below 60 cm^-1 counted as 60): 630.0 J/(mol K)
Rotational constants (GHz): 0.431, 0.225, 0.217

CS/C=C(\CN)[C@@H]1CC[C@@H]2CCCCCC(C=O)(C=O)[C@@H]21, C17H27NO2S

Harmonic vibrations (cm^-1): 38, 52, 60, 78, 87, 96, 98, 131, 147, 154, 158, 171, 187, 196, 214, 216, 231, 257, 273, 275, 297, 299, 313, 321, 341, 373, 398, 426, 433, 458, 497, 535, 577, 612, 614, 638, 674, 739, 739, 776, 791, 812, 832, 841, 849, 869, 890, 894, 918, 929, 942, 963, 978, 980, 994, 1002, 1006, 1019, 1028, 1051, 1070, 1077, 1096, 1100, 1110, 1129, 1140, 1158, 1168, 1190, 1194, 1202, 1217, 1236, 1253, 1275, 1283, 1296, 1299, 1306, 1312, 1314, 1331, 1344, 1355, 1360, 1365, 1373, 1386, 1394, 1396, 1399, 1404, 1415, 1420, 1425, 1428, 1477, 1490, 1490, 1491, 1493, 1496, 1502, 1506, 1521, 1525, 1654, 1661, 1751, 1761, 2937, 2983, 2998, 3002, 3011, 3018, 3023, 3028, 3035, 3039, 3041, 3048, 3049, 3060, 3061, 3064, 3069, 3079, 3084, 3094, 3106, 3108, 3141, 3152, 3195, 3506, 3593
Zero-point energy: 263.5 kcal/mol
Entropy at 298.15 K (vibrations below 60 cm^-1 counted as 60): 639.6 J/(mol K)
Rotational constants (GHz): 0.475, 0.205, 0.204